Conformers of CN(C)NC(=O)NC1CC1 (computed, gas phase, atoms numbered as in the SMILES, hydrogens last, ±0.1 kcal/mol):

{"conformer": "1", "shape": "C1-N2-N4-C5 149°; N2-N4-C5-O6 162°; N4-C5-N7-C8 -168°; C5-N7-C8-C9 -78°", "energy_above_the_lowest_kcal_per_mol": 0.00}
{"conformer": "2", "shape": "C1-N2-N4-C5 56°; N2-N4-C5-O6 11°; N4-C5-N7-C8 -18°; C5-N7-C8-C9 86°", "energy_above_the_lowest_kcal_per_mol": 2.73}
{"conformer": "3", "shape": "C1-N2-N4-C5 72°; N2-N4-C5-O6 -11°; N4-C5-N7-C8 169°; C5-N7-C8-C9 84°", "energy_above_the_lowest_kcal_per_mol": 4.29}
{"conformer": "4", "shape": "C1-N2-N4-C5 80°; N2-N4-C5-O6 12°; N4-C5-N7-C8 -18°; C5-N7-C8-C9 88°", "energy_above_the_lowest_kcal_per_mol": 4.57}